# Enthalpies of homolysis of CC(=O)C1CCCCC1C(=O)O (computed, gas phase, 298.15 K, machine-learned potential, ±0.5 kcal/mol)

bond: radicals formed | enthalpy of homolysis (kcal/mol)
C-C: C[C]=O + O=C(O)C1[CH]CCCC1 | 84.7
C-C: [CH3] + O=[C]C1CCCCC1C(=O)O | 85.9
C-H: CC(=O)[C]1CCCCC1C(=O)O + [H] | 91.8
C-H: CC(=O)C1CCCC[C]1C(=O)O + [H] | 92.8
C-C: CC(=O)C1[CH]CCCC1 + O=[C]O | 93.7
C-H: [CH2]C(=O)C1CCCCC1C(=O)O + [H] | 96.8
C-H: CC(=O)C1C[CH]CCC1C(=O)O + [H] | 99.3
C-H: CC(=O)C1CC[CH]CC1C(=O)O + [H] | 99.4
C-H: CC(=O)C1CCC[CH]C1C(=O)O + [H] | 99.5
C-H: CC(=O)C1[CH]CCCC1C(=O)O + [H] | 99.9
C-O: CC(=O)C1CCCCC1[C]=O + [OH] | 110.0
O-H: CC(=O)C1CCCCC1C([O])=O + [H] | 110.3